Computed enthalpies of isomers of C14H18N2O2 (gas phase, 298.15 K, from a machine-learned potential, ±1.2 kJ/mol):

| isomer | enthalpy above the lowest of these (kJ/mol) |
| --- | --- |
| NCc1cc([C@@H](O)[C@@H]2CCNC2)cc2occc12 | 0 |
| NCc1cc([C@@H](O)[C@H]2CCNC2)cc2occc12 | 10 |